# Conformers (computed, isolated molecules, atoms numbered as in the SMILES, hydrogens last, ±0.1 kcal/mol)

## CC(=O)c1cc(Br)no1

| conformer | shape | energy above the lowest (kcal/mol) |
| --- | --- | --- |
| 1 | C1-C2-C4-C5 179° | 0.00 |
| 2 | C1-C2-C4-C5 -1° | 2.18 |

## CC(=O)c1cc(C(C)C)no1

| conformer | shape | energy above the lowest (kcal/mol) |
| --- | --- | --- |
| 1 | C1-C2-C4-C5 180°; C5-C6-C7-C8 -61° | 0.00 |
| 2 | C1-C2-C4-C5 -180°; C5-C6-C7-C8 -118° | 1.01 |
| 3 | C1-C2-C4-C5 0°; C5-C6-C7-C8 -62° | 2.30 |
| 4 | C1-C2-C4-C5 0°; C5-C6-C7-C8 -118° | 3.27 |

## CC(=O)c1cc(C(F)(F)F)no1

| conformer | shape | energy above the lowest (kcal/mol) |
| --- | --- | --- |
| 1 | C1-C2-C4-C5 -180°; C5-C6-C7-F8 0° | 0.00 |
| 2 | C1-C2-C4-C5 0°; C5-C6-C7-F8 1° | 2.07 |

## CC(=O)c1cc(C(F)F)no1

| conformer | shape | energy above the lowest (kcal/mol) |
| --- | --- | --- |
| 1 | C1-C2-C4-C5 180°; C5-C6-C7-F8 59° | 0.00 |
| 2 | C1-C2-C4-C5 2°; C5-C6-C7-F8 58° | 1.86 |

## CC(=O)c1cc(C2CC2)no1

| conformer | shape | energy above the lowest (kcal/mol) |
| --- | --- | --- |
| 1 | C1-C2-C4-C5 180°; C5-C6-C7-C8 34° | 0.00 |
| 2 | C1-C2-C4-C5 180°; C5-C6-C7-C8 -135° | 0.31 |
| 3 | C1-C2-C4-C5 0°; C5-C6-C7-C8 34° | 2.44 |
| 4 | C1-C2-C4-C5 0°; C5-C6-C7-C8 -171° | 2.59 |

## CC(=O)c1cc(C=O)on1

| conformer | shape | energy above the lowest (kcal/mol) |
| --- | --- | --- |
| 1 | C1-C2-C4-C5 180°; C5-C6-C7-O8 0° | 0.00 |
| 2 | C1-C2-C4-C5 -180°; C5-C6-C7-O8 180° | 0.91 |
| 3 | C1-C2-C4-C5 0°; C5-C6-C7-O8 0° | 4.57 |
| 4 | C1-C2-C4-C5 0°; C5-C6-C7-O8 -180° | 6.26 |